## Bond lengths and angles of C=C[C@@H](CC(=O)O)S/C=C/C1CCC1, computed (gas phase, atoms numbered as in the SMILES, hydrogens last)

bond	length (Å)
C1=C2	1.332
C2-C3	1.493
C3-C4	1.530
C4-C5	1.504
C5=O6	1.202
C5-O7	1.351
C3-S8	1.825
S8-C9	1.752
C9=C10	1.336
C10-C11	1.484
C11-C12	1.550
C12-C13	1.543
C13-C14	1.543
C14-C11	1.551

angle	value (degrees)
C1-C2-C3	123.5
C2-C3-C4	112.0
C2-C3-S8	111.1
C4-C3-S8	106.2
C3-C4-C5	111.9
C4-C5-O6	125.7
C4-C5-O7	111.7
O6-C5-O7	122.6
C3-S8-C9	99.8
S8-C9-C10	122.7
C9-C10-C11	124.1
C10-C11-C12	118.6
C10-C11-C14	118.8
C12-C11-C14	87.4